# Tautomers (computed, gas phase, 298.15 K, ±0.018 eV)

tautomer A    tautomer B    ΔH (A to B) (eV)  ΔG (A to B) (eV)  B at equilibrium (%)
COCCC(N=O)SC  COCCC(=NO)SC  -0.737            -0.736            >99